Bond lengths and angles, calculated (isolated molecules, atoms numbered as in the SMILES, hydrogens last)

N#CCCO

{"bond": "N1#C2", "length_angstrom": 1.156}
{"bond": "C2-C3", "length_angstrom": 1.462}
{"bond": "C3-C4", "length_angstrom": 1.529}
{"bond": "C4-O5", "length_angstrom": 1.409}
{"bond": "C3-H6", "length_angstrom": 1.089}
{"bond": "C3-H7", "length_angstrom": 1.090}
{"bond": "C4-H8", "length_angstrom": 1.092}
{"bond": "C4-H9", "length_angstrom": 1.087}
{"bond": "O5-H10", "length_angstrom": 0.961}

{"angle": "N1-C2-C3", "value_degrees": 176.3}
{"angle": "C2-C3-C4", "value_degrees": 110.2}
{"angle": "C3-C4-O5", "value_degrees": 112.0}

Sc1cc(Cl)ccc1Cl

{"bond": "S1-C2", "length_angstrom": 1.754}
{"bond": "C2:C3", "length_angstrom": 1.399}
{"bond": "C3:C4", "length_angstrom": 1.383}
{"bond": "C4-Cl5", "length_angstrom": 1.728}
{"bond": "C4:C6", "length_angstrom": 1.389}
{"bond": "C6:C7", "length_angstrom": 1.386}
{"bond": "C7:C8", "length_angstrom": 1.391}
{"bond": "C8-Cl9", "length_angstrom": 1.730}
{"bond": "C8:C2", "length_angstrom": 1.397}
{"bond": "S1-H10", "length_angstrom": 1.336}
{"bond": "C3-H11", "length_angstrom": 1.081}
{"bond": "C6-H12", "length_angstrom": 1.079}
{"bond": "C7-H13", "length_angstrom": 1.080}

{"angle": "S1-C2-C3", "value_degrees": 116.5}
{"angle": "S1-C2-C8", "value_degrees": 125.3}
{"angle": "C3-C2-C8", "value_degrees": 118.2}
{"angle": "C2-C3-C4", "value_degrees": 120.3}
{"angle": "C3-C4-Cl5", "value_degrees": 119.1}
{"angle": "C3-C4-C6", "value_degrees": 121.4}
{"angle": "Cl5-C4-C6", "value_degrees": 119.5}
{"angle": "C4-C6-C7", "value_degrees": 118.6}
{"angle": "C6-C7-C8", "value_degrees": 120.6}
{"angle": "C7-C8-Cl9", "value_degrees": 117.9}
{"angle": "C7-C8-C2", "value_degrees": 120.9}
{"angle": "Cl9-C8-C2", "value_degrees": 121.1}

CC(=O)OC1C=CNC=C1

{"bond": "C1-C2", "length_angstrom": 1.502}
{"bond": "C2=O3", "length_angstrom": 1.208}
{"bond": "C2-O4", "length_angstrom": 1.340}
{"bond": "O4-C5", "length_angstrom": 1.483}
{"bond": "C5-C6", "length_angstrom": 1.489}
{"bond": "C6=C7", "length_angstrom": 1.342}
{"bond": "C7-N8", "length_angstrom": 1.378}
{"bond": "N8-C9", "length_angstrom": 1.377}
{"bond": "C9=C10", "length_angstrom": 1.341}
{"bond": "C10-C5", "length_angstrom": 1.487}
{"bond": "C1-H11", "length_angstrom": 1.084}
{"bond": "C1-H12", "length_angstrom": 1.087}
{"bond": "C1-H13", "length_angstrom": 1.089}
{"bond": "C5-H14", "length_angstrom": 1.088}
{"bond": "C6-H15", "length_angstrom": 1.078}
{"bond": "C7-H16", "length_angstrom": 1.079}
{"bond": "N8-H17", "length_angstrom": 1.001}
{"bond": "C9-H18", "length_angstrom": 1.079}
{"bond": "C10-H19", "length_angstrom": 1.079}

{"angle": "C1-C2-O3", "value_degrees": 124.7}
{"angle": "C1-C2-O4", "value_degrees": 111.1}
{"angle": "O3-C2-O4", "value_degrees": 124.1}
{"angle": "C2-O4-C5", "value_degrees": 115.4}
{"angle": "O4-C5-C6", "value_degrees": 110.0}
{"angle": "O4-C5-C10", "value_degrees": 106.2}
{"angle": "C6-C5-C10", "value_degrees": 111.3}
{"angle": "C5-C6-C7", "value_degrees": 121.5}
{"angle": "C6-C7-N8", "value_degrees": 122.1}
{"angle": "C7-N8-C9", "value_degrees": 119.0}
{"angle": "N8-C9-C10", "value_degrees": 122.0}
{"angle": "C9-C10-C5", "value_degrees": 121.7}